Computed reaction enthalpies from bond strengths (isolated molecules, 298.15 K, bond dissociation enthalpies in kcal/mol, ±0.5 kcal/mol):

N#CCC(=O)NCS + Cl -> O=C(CCl)NCS + C#N; broken C-C in N#CCC(=O)NCS 115.7, Cl-H in Cl 103.0; formed C-Cl in O=C(CCl)NCS 79.7, C-H in C#N 126.3; ΔH 218.7 - 206.0 = 12.7 kcal/mol

N#CCNC(=O)CC=O + ClCl -> N#CC(Cl)NC(=O)CC=O + Cl; broken C-H in N#CCNC(=O)CC=O 84.8, Cl-Cl in ClCl 57.8; formed C-Cl in N#CC(Cl)NC(=O)CC=O 64.6, H-Cl in Cl 103.0; ΔH 142.6 - 167.6 = -25.0 kcal/mol

N#CCNC(=O)CO + O -> N#CO + CNC(=O)CO; broken C-C in N#CCNC(=O)CO 110.0, O-H in O 118.6; formed C-O in N#CO 117.6, C-H in CNC(=O)CO 94.2; ΔH 228.6 - 211.8 = 16.8 kcal/mol

NC(=O)CNC(=O)CF + C -> CCF + NC(=O)CNC=O; broken C-C in NC(=O)CNC(=O)CF 90.0, C-H in C 104.7; formed C-C in CCF 92.8, C-H in NC(=O)CNC=O 95.2; ΔH 194.7 - 188.0 = 6.7 kcal/mol

NCCC(=O)NCC=O + BrBr -> O=CBr + NCCC(=O)NCBr; broken C-C in NCCC(=O)NCC=O 76.4, Br-Br in BrBr 46.0; formed C-Br in O=CBr 67.7, C-Br in NCCC(=O)NCBr 64.6; ΔH 122.4 - 132.3 = -9.9 kcal/mol

NCCC(=O)NCCO + Cl -> O=C(CCCl)NCCO + N; broken C-N in NCCC(=O)NCCO 87.4, Cl-H in Cl 103.0; formed C-Cl in O=C(CCCl)NCCO 85.4, N-H in N 107.2; ΔH 190.4 - 192.6 = -2.2 kcal/mol